**Proton affinities, computed (isolated molecules, 298.15 K, from a machine-learned potential, ±0.5 kcal/mol)**

CSCNC(=O)CCO

| ion formed | atom | proton affinity (kcal/mol) |
| --- | --- | --- |
| CSCNC(=[OH+])CCO | O | 217.0 |
| C[SH+]CNC(=O)CCO | S | 206.5 |

C#CC(C=C)C=O

| ion formed | atom | proton affinity (kcal/mol) |
| --- | --- | --- |
| C#CC(C=C)C=[OH+] | O | 189.8 |

CC1NC(=O)C1Cl

| ion formed | atom | proton affinity (kcal/mol) |
| --- | --- | --- |
| CC1NC(=[OH+])C1Cl | O | 202.6 |

O=CCCC(=O)CO

| ion formed | atom | proton affinity (kcal/mol) |
| --- | --- | --- |
| O=CCCC(=[OH+])CO | O | 205.2 |

C=CCC(C)CCO

| ion formed | atom | proton affinity (kcal/mol) |
| --- | --- | --- |
| C=CCC(C)CC[OH2+] | O | 198.9 |